Calculated electron affinities of radicals (gas phase, 298.15 K, from a machine-learned potential, ±0.5 kcal/mol)

| radical | anion | electron affinity (kcal/mol) |
| --- | --- | --- |
| C=CC([N]C=CCF)c1ccc([N+](=O)[O-])cc1 | C=CC([N-]C=CCF)c1ccc([N+](=O)[O-])cc1 | 53.7 |
| [N-]=[N+]=CC(=O)[CH]C(N)=O | [N-]=[N+]=CC(=O)[CH-]C(N)=O | 66.6 |
| [N-]=[N+]=CC(=O)CC([NH])=O | [N-]=[N+]=CC(=O)CC([NH-])=O | 78.7 |
| N#C[CH]C(=O)C=O | N#C[CH-]C(=O)C=O | 78.3 |
| C=Cc1cccnc1C([NH])=O | C=Cc1cccnc1C([NH-])=O | 70.0 |
| [CH2]C(=O)NCC=Cc1cccc(C)c1 | [CH2-]C(=O)NCC=Cc1cccc(C)c1 | 39.1 |
| CC(=O)[N]CC=Cc1cccc(C)c1 | CC(=O)[N-]CC=Cc1cccc(C)c1 | 66.6 |
| Cc1sncc1C[N]N | Cc1sncc1C[N-]N | 11.8 |
| Cc1sncc1CN[NH] | Cc1sncc1CN[NH-] | 11.3 |
| [CH2]C(=O)CC=NOC(=O)CCl | [CH2-]C(=O)CC=NOC(=O)CCl | 59.2 |
| CC(=O)CC=NOC(=O)[CH]Cl | CC(=O)CC=NOC(=O)[CH-]Cl | 51.0 |